# Calculated reaction thermochemistry (gas phase, 298.15 K, ±3 kJ/mol)

reaction,type,reaction enthalpy (kJ/mol),ΔG (kJ/mol)
O=S1(=O)CCC=C1c1ccc(F)cc1 + bromine (BrBr) -> O=S1(=O)CCC(Br)C1(Br)c1ccc(F)cc1,addition of bromine to the C=C bond,-81.7,-29.6
O=S1(=O)CCC=C1c1ccc(F)cc1 + hydrogen ([H][H]) -> O=S1(=O)CCCC1c1ccc(F)cc1,hydrogenation of the C=C bond,-106.9,-69.2
O=S1(=O)CCC=C1c1ccco1 + chlorine (ClCl) -> O=S1(=O)C(c2ccco2)=CCC1Cl + hydrogen chloride (Cl),chlorination of a saturated carbon,-101.8,-98.2
O=S1(=O)CCC=C1c1ccco1 + hydrogen bromide (Br) -> O=S1(=O)CCC(Br)C1c1ccco1,addition of hydrogen bromide to the C=C bond,-48.5,-1.6
O=S1(=O)CCC=C1c1cccs1 + water (O) -> O=S1(=O)CCCC1(O)c1cccs1,addition of water to the C=C bond,-37.0,13.3
O=S1(=O)CCC=C1c1cccs1 + hydrogen bromide (Br) -> O=S1(=O)CCC(Br)C1c1cccs1,addition of hydrogen bromide to the C=C bond,-47.7,-1.0
O=S1(=O)CCC=C1c1ccncc1 + bromine (BrBr) -> O=S1(=O)CCC(Br)C1(Br)c1ccncc1,addition of bromine to the C=C bond,-80.1,-28.6
O=S1(=O)CCC=C1c1ccncc1 + hydrogen bromide (Br) -> O=S1(=O)CCC(Br)C1c1ccncc1,addition of hydrogen bromide to the C=C bond,-51.9,-5.2